Isomers (computed, isolated molecules, 298.15 K, ±0.2 kcal/mol)

C9H11FSi

isomer: relative enthalpy (kcal/mol)
Fc1ccc(/C=C/C[SiH3])cc1: 0.0
Fc1ccc(/C=C\C[SiH3])cc1: 1.3

C6H12N2O3

CO[C@H]1C[C@@](C=O)(NN)[C@H]1O: 0.0
CO[C@H]1C[C@](C=O)(NN)[C@H]1O: 1.7
CO[C@H]1C[C@@](C=O)(NN)[C@@H]1O: 1.9
CO[C@H]1C[C@](C=O)(NN)[C@@H]1O: 2.2

C4H7N

C=CC(C)=N: 0.0
[C-]#[N+]CCC: 6.9
CC#CCN: 21.8
C=C=CCN: 23.4
C=CN1CC1: 29.1